# Proton affinities of C=NC(=O)CC1CO1 (computed, isolated molecules, 298.15 K, ±0.02 eV)

ion formed	atom	proton affinity (eV)
C=[NH+]C(=O)CC1CO1	N	9.286
C=NC(=[OH+])CC1CO1	O	8.789